Reaction enthalpies from bond strengths (computed, gas phase, 298.15 K, bond dissociation enthalpies in kJ/mol, ±2 kJ/mol)

NC(=O)c1nccc(N)n1 + S (hydrogen sulfide) -> NC(=O)c1nccc(S)n1 + N (ammonia)
Broken: C-N in NC(=O)c1nccc(N)n1 454.0, S-H in S (hydrogen sulfide) 380.5
Formed: C-S in NC(=O)c1nccc(S)n1 358.6, N-H in N (ammonia) 448.6
ΔH = 834.5 - 807.2 = 27.3 kJ/mol

NCc1ccnc(CCl)n1 + Cl (hydrogen chloride) -> ClCCl (dichloromethane) + NCc1ccncn1
Broken: C-C in NCc1ccnc(CCl)n1 410.5, Cl-H in Cl (hydrogen chloride) 431.1
Formed: C-Cl in ClCCl (dichloromethane) 329.8, C-H in NCc1ccncn1 454.0
ΔH = 841.6 - 783.8 = 57.8 kJ/mol